One bond to hydrogen stretched or pressed, calculated positions (Å) and forces (eV/Å, ±0.009). Atoms in the order of the SMILES, hydrogens last

molecule                         bond    relaxed length (Å)  length (Å)  force on H, away from its neighbour (eV/Å)  energy above the relaxed shape (eV)
C[C@@H](F)CCl                    C4–H10  1.087               0.957       6.487                                       0.372
CC(C)CC(=O)/N=C/C1CCC1           C3–H18  1.091               1.201       -2.601                                      0.158
C#CC[C@@H]1O[C@@H]1CN            C7–H14  1.094               1.203       -2.523                                      0.154
COC/C=C\[C@@H](C=O)c1ccc(Cl)cc1  C3–H19  1.094               1.422       -4.184                                      0.940

C[C@@H](F)CCl

11
positions, forces
C 0.668 1.049 0.373 -0.008 -0.037 0.017
C -0.188 0.209 -0.538 -0.123 0.057 -0.013
F 0.485 0.034 -1.748 0.021 -0.015 -0.018
C -0.462 -1.188 -0.021 -5.334 2.842 -1.688
Cl -1.499 -1.121 1.424 -0.028 0.005 0.020
H 0.886 2.002 -0.101 0.001 0.013 -0.004
H 1.606 0.536 0.581 0.011 0.008 0.002
H 0.150 1.230 1.312 0.012 -0.001 -0.013
H -1.130 0.707 -0.766 0.007 0.019 -0.009
H 0.353 -1.625 0.224 5.508 -2.958 1.732
H -0.984 -1.773 -0.771 -0.067 0.068 -0.027

CC(C)CC(=O)/N=C/C1CCC1

29
positions, forces
C 2.995 1.448 -1.213 -0.008 -0.015 -0.015
C 1.725 2.267 -1.414 0.015 -0.100 -0.077
C 1.613 2.739 -2.858 -0.119 -1.809 -1.403
C 0.490 1.467 -1.031 -0.007 -0.008 0.042
C 0.369 1.180 0.444 0.019 0.010 -0.002
O 1.034 1.716 1.300 -0.011 -0.006 -0.009
N -0.678 0.276 0.751 0.002 0.021 -0.015
C -0.397 -0.657 1.570 -0.008 -0.022 0.013
C -1.402 -1.654 2.012 -0.028 0.001 -0.023
C -2.834 -1.605 1.451 0.033 -0.013 0.016
C -2.822 -3.149 1.415 -0.007 0.001 0.020
C -1.278 -3.099 1.449 -0.026 -0.009 0.005
H 3.098 1.123 -0.180 0.000 0.008 0.005
H 3.877 2.033 -1.474 -0.005 -0.003 0.002
H 2.980 0.565 -1.857 -0.004 0.021 0.014
H 1.771 3.140 -0.758 -0.001 0.010 -0.027
H 0.723 3.349 -3.010 -0.015 -0.077 -0.061
H 1.551 1.801 -3.606 0.129 2.037 1.612
H 2.482 3.332 -3.142 0.010 -0.077 -0.063
H -0.424 1.999 -1.309 -0.007 -0.004 -0.012
H 0.453 0.516 -1.570 0.000 0.009 -0.006
H 0.620 -0.764 1.962 0.002 0.004 0.004
H -1.405 -1.692 3.104 0.013 -0.001 0.012
H -3.592 -1.108 2.049 -0.008 0.003 0.006
H -2.827 -1.176 0.452 -0.005 0.009 -0.020
H -3.220 -3.571 2.336 0.008 0.005 -0.013
H -3.291 -3.640 0.567 0.009 -0.003 -0.005
H -0.750 -3.834 2.050 0.008 -0.002 -0.004
H -0.862 -3.084 0.442 0.007 0.009 0.003

C#CC[C@@H]1O[C@@H]1CN

17
positions, forces
C -2.748 -0.329 0.774 -0.007 0.006 0.005
C -1.762 -0.897 0.378 0.018 -0.005 -0.013
C -0.549 -1.538 -0.128 -0.027 -0.016 0.011
C 0.072 -0.725 -1.238 -0.011 -0.004 -0.031
O 1.473 -0.907 -1.446 -0.004 0.010 -0.016
C 1.007 0.372 -0.994 0.004 -0.124 0.108
C 1.413 0.809 0.384 -0.038 -1.640 1.422
N 0.504 1.865 0.816 0.123 -0.141 -0.021
H -3.626 0.154 1.126 -0.002 0.001 0.001
H -0.790 -2.534 -0.503 -0.003 -0.005 -0.008
H 0.170 -1.667 0.678 -0.007 -0.006 -0.009
H -0.510 -0.689 -2.153 0.002 -0.001 0.014
H 1.058 1.153 -1.745 0.008 0.018 0.014
H 1.459 -0.146 1.114 -0.027 1.993 -1.549
H 2.421 1.222 0.334 -0.004 -0.086 0.079
H -0.415 1.481 0.994 -0.022 -0.001 -0.003
H 0.828 2.285 1.675 -0.004 0.000 -0.002

COC/C=C\[C@@H](C=O)c1ccc(Cl)cc1

28
positions, forces
C -2.420 0.564 -1.097 0.025 -0.118 -0.061
O -1.510 1.640 -0.980 -0.351 0.358 0.492
C -1.701 2.370 0.219 -3.047 0.819 -0.194
C -1.361 1.597 1.471 -0.469 0.076 0.043
C -0.216 0.944 1.673 0.094 -0.005 -0.090
C 0.914 0.868 0.690 0.023 -0.006 -0.012
C 2.257 1.100 1.358 0.014 0.022 0.022
O 2.430 1.171 2.549 -0.016 -0.011 -0.030
C 0.984 -0.483 -0.001 0.005 -0.010 0.007
C 0.792 -0.594 -1.376 -0.019 0.052 0.011
C 0.847 -1.832 -2.004 0.007 -0.031 -0.004
C 1.099 -2.966 -1.245 0.006 -0.006 0.005
Cl 1.161 -4.514 -2.018 0.004 0.012 0.003
C 1.304 -2.879 0.126 -0.006 -0.017 0.019
C 1.247 -1.635 0.741 0.001 -0.007 -0.004
H -2.235 0.092 -2.058 0.019 0.003 0.010
H -3.452 0.925 -1.064 0.020 0.059 0.020
H -2.272 -0.172 -0.303 -0.004 0.008 0.008
H -3.047 2.823 0.292 3.970 -1.310 -0.185
H -1.061 3.248 0.128 -0.304 0.098 -0.022
H -2.106 1.581 2.257 0.040 0.005 -0.031
H -0.064 0.421 2.608 -0.012 0.023 0.016
H 0.802 1.625 -0.088 0.010 -0.007 0.013
H 3.108 1.173 0.657 -0.008 -0.007 0.001
H 0.574 0.295 -1.954 0.012 -0.022 0.003
H 0.696 -1.923 -3.069 -0.006 0.004 -0.017
H 1.506 -3.773 0.699 -0.004 0.018 -0.012
H 1.411 -1.564 1.809 -0.001 0.001 -0.011